Calculated positions (Å) and forces (kcal/mol/Å, ±0.2), a distorted molecule. Atoms in the order of the SMILES, hydrogens last

N#CBCc1ccc(N)cc1

Energy above the relaxed shape: 182.0 kcal/mol

{"atoms": ["N", "C", "B", "C", "C", "C", "C", "C", "N", "C", "C", "H", "H", "H", "H", "H", "H", "H", "H", "H"],
 "positions": [[0.793, 3.222, -1.868], [0.121, 2.779, -1.221], [-1.098, 2.349, -0.107], [-0.741, 1.899, 1.27], [-0.145, 0.622, 0.954], [-1.287, -0.546, 0.62], [-0.823, -1.735, 0.084], [0.509, -1.867, -0.147], [0.938, -3.09, -0.758], [1.435, -0.953, -0.074], [1.146, 0.395, 0.457], [-2.114, 1.913, -0.818], [-1.518, 1.901, 1.941], [0.086, 2.372, 1.467], [-2.233, -0.358, 0.9], [-1.408, -2.574, 0.121], [1.778, -3.27, -1.202], [0.281, -3.866, -0.862], [2.49, -1.134, -0.305], [1.653, 0.965, 0.589]],
 "forces": [[334.8, 212.5, -323.3], [-375.3, -211.3, 369.3], [-1.1, -39.4, -129.3], [-31.0, -10.2, -20.8], [-79.8, -129.7, -79.0], [164.7, 32.8, -6.4], [-31.1, 76.5, 53.4], [31.7, -112.2, -76.1], [-72.9, -14.9, 32.9], [69.7, 138.7, 42.1], [-472.1, -522.9, -91.1], [28.9, 26.5, 35.2], [-31.0, -0.9, 42.5], [91.0, 86.0, 56.7], [-72.8, 12.7, 20.9], [-37.2, -43.8, -12.9], [40.7, 9.3, -13.0], [8.3, 20.1, 4.9], [-13.3, -4.8, -2.8], [447.7, 475.0, 96.6]]}